**Computed conformers of CC(=O)Nc1ccc(C=O)o1 (isolated molecules, atoms numbered as in the SMILES, hydrogens last, ±0.004 eV)**

conformer,shape,energy above the lowest (eV)
1,C1-C2-N4-C5 -180°; C2-N4-C5-C6 0°; C7-C8-C9-O10 180°,0.000
2,C1-C2-N4-C5 1°; C2-N4-C5-C6 0°; C7-C8-C9-O10 -180°,0.135
3,C1-C2-N4-C5 -1°; C2-N4-C5-C6 -179°; C7-C8-C9-O10 -180°,0.144
4,C1-C2-N4-C5 0°; C2-N4-C5-C6 180°; C7-C8-C9-O10 0°,0.178
5,C1-C2-N4-C5 -178°; C2-N4-C5-C6 -180°; C7-C8-C9-O10 0°,0.255

18
CC(=O)Nc1ccc(C=O)o1 conformer 1, 0.000 eV
C -0.9378 2.4607 2.3328
C -1.1028 1.2109 1.5094
O -2.0984 0.5213 1.5438
N -0.0364 0.9114 0.6914
C 0.0095 -0.1805 -0.1471
C -0.8525 -1.1988 -0.4347
C -0.1606 -1.9946 -1.3901
C 1.0505 -1.4056 -1.6088
C 2.1505 -1.7739 -2.4732
O 3.1888 -1.1562 -2.5803
O 1.1601 -0.2777 -0.8374
H -1.6054 3.2240 1.9378
H 0.0797 2.8444 2.3317
H -1.2445 2.2424 3.3517
H 0.7771 1.5012 0.6951
H -1.8279 -1.3369 -0.0117
H -0.5115 -2.8961 -1.8619
H 1.9616 -2.6959 -3.0483

18
CC(=O)Nc1ccc(C=O)o1 conformer 2, 0.135 eV
C 2.4551 -0.6727 1.3102
C 1.1944 -1.2435 1.8894
O 1.1757 -1.9657 2.8612
N -0.0016 -0.9189 1.2717
C -0.2567 -0.1436 0.1659
C 0.4823 0.5873 -0.7264
C -0.4679 1.1349 -1.6325
C -1.6982 0.7065 -1.2347
C -3.0175 0.9489 -1.7794
O -4.0493 0.5047 -1.3251
O -1.5697 -0.0842 -0.1228
H 3.2845 -1.0161 1.9175
H 2.5888 -1.0068 0.2823
H 2.4204 0.4158 1.3148
H -0.8132 -1.3330 1.7053
H 1.5449 0.7222 -0.7456
H -0.2663 1.7706 -2.4772
H -3.0057 1.5935 -2.6744

18
CC(=O)Nc1ccc(C=O)o1 conformer 3, 0.144 eV
C -1.8665 -1.6157 -0.5410
C -1.1212 -1.2843 -1.7990
O -1.4094 -1.7383 -2.8845
N -0.0375 -0.4105 -1.7311
C 0.5280 0.2742 -0.6847
C 1.5866 1.1432 -0.6749
C 1.7248 1.5432 0.6797
C 0.7538 0.8975 1.3882
C 0.4087 0.9108 2.7913
O -0.4960 0.2723 3.2871
O 0.0121 0.1100 0.5395
H -2.6497 -2.3167 -0.8060
H -2.2958 -0.7198 -0.0980
H -1.2032 -2.0514 0.2022
H 0.3877 -0.2565 -2.6313
H 2.1739 1.4469 -1.5222
H 2.4495 2.2255 1.0889
H 1.0543 1.5697 3.3956

18
CC(=O)Nc1ccc(C=O)o1 conformer 4, 0.178 eV
C 1.7375 -1.0839 1.4872
C 1.1450 -2.1200 0.5780
O 1.4823 -3.2839 0.5918
N 0.1629 -1.7363 -0.3277
C -0.4299 -0.5240 -0.5944
C -1.3984 -0.2106 -1.5097
C -1.6319 1.1799 -1.3536
C -0.8003 1.6142 -0.3663
C -0.5614 2.9007 0.2538
O -1.1442 3.9155 -0.0663
O -0.0509 0.5515 0.1071
H 2.2122 -0.2929 0.9110
H 0.9682 -0.6233 2.1025
H 2.4693 -1.5833 2.1117
H -0.1640 -2.5074 -0.8878
H -1.8713 -0.8907 -2.1948
H -2.3249 1.7994 -1.8943
H 0.1995 2.8951 1.0520